## Computed enthalpies of homolysis (isolated molecules, 298.15 K, machine-learned potential, ±0.5 kcal/mol)

### C=C(C)CC(=N)CN

{"bond": "C-H", "radicals_formed": "[CH]=C(C)CC(=N)CN + hydrogen atom ([H])", "enthalpy_of_homolysis_kcal_per_mol": 112.1}
{"bond": "C-C", "radicals_formed": "C=[C]CC(=N)CN + methyl radical ([CH3])", "enthalpy_of_homolysis_kcal_per_mol": 100.3}
{"bond": "N-H", "radicals_formed": "C=C(C)CC(=N)C[NH] + hydrogen atom ([H])", "enthalpy_of_homolysis_kcal_per_mol": 100.1}
{"bond": "N-H", "radicals_formed": "C=C(C)CC(=[N])CN + hydrogen atom ([H])", "enthalpy_of_homolysis_kcal_per_mol": 91.3}
{"bond": "C-C", "radicals_formed": "C=[C]C + [CH2]C(=N)CN", "enthalpy_of_homolysis_kcal_per_mol": 90.2}
{"bond": "C-H", "radicals_formed": "[CH2]C(=C)CC(=N)CN + hydrogen atom ([H])", "enthalpy_of_homolysis_kcal_per_mol": 88.7}
{"bond": "C-H", "radicals_formed": "C=C(C)[CH]C(=N)CN + hydrogen atom ([H])", "enthalpy_of_homolysis_kcal_per_mol": 85.6}
{"bond": "C-C", "radicals_formed": "C=C(C)C[C]=N + [CH2]N", "enthalpy_of_homolysis_kcal_per_mol": 83.1}
{"bond": "C-H", "radicals_formed": "C=C(C)CC(=N)[CH]N + hydrogen atom ([H])", "enthalpy_of_homolysis_kcal_per_mol": 81.5}
{"bond": "C-N", "radicals_formed": "[CH2]C(=N)CC(=C)C + amino radical ([NH2])", "enthalpy_of_homolysis_kcal_per_mol": 77.6}
{"bond": "C-C", "radicals_formed": "[CH2]C(=C)C + N=[C]CN", "enthalpy_of_homolysis_kcal_per_mol": 75.9}

### OC(c1ccc2nccc(C(F)F)c2c1)c1nnon1

{"bond": "C-H", "radicals_formed": "OC(c1c[c]c2nccc(C(F)F)c2c1)c1nnon1 + hydrogen atom ([H])", "enthalpy_of_homolysis_kcal_per_mol": 115.4}
{"bond": "C-H", "radicals_formed": "OC(c1ccc2nc[c]c(C(F)F)c2c1)c1nnon1 + hydrogen atom ([H])", "enthalpy_of_homolysis_kcal_per_mol": 114.2}
{"bond": "C-H", "radicals_formed": "OC(c1[c]cc2nccc(C(F)F)c2c1)c1nnon1 + hydrogen atom ([H])", "enthalpy_of_homolysis_kcal_per_mol": 113.3}
{"bond": "C-H", "radicals_formed": "OC(c1[c]c2c(C(F)F)ccnc2cc1)c1nnon1 + hydrogen atom ([H])", "enthalpy_of_homolysis_kcal_per_mol": 112.4}
{"bond": "O-H", "radicals_formed": "[O]C(c1ccc2nccc(C(F)F)c2c1)c1nnon1 + hydrogen atom ([H])", "enthalpy_of_homolysis_kcal_per_mol": 108.1}
{"bond": "C-H", "radicals_formed": "OC(c1ccc2n[c]cc(C(F)F)c2c1)c1nnon1 + hydrogen atom ([H])", "enthalpy_of_homolysis_kcal_per_mol": 106.8}
{"bond": "C-F", "radicals_formed": "OC(c1ccc2nccc([CH]F)c2c1)c1nnon1 + fluorine atom ([F])", "enthalpy_of_homolysis_kcal_per_mol": 106.0}
{"bond": "C-C", "radicals_formed": "OC(c1ccc2ncc[c]c2c1)c1nnon1 + F[CH]F", "enthalpy_of_homolysis_kcal_per_mol": 104.5}
{"bond": "C-C", "radicals_formed": "O[CH]c1ccc2nccc(C(F)F)c2c1 + [c]1nnon1", "enthalpy_of_homolysis_kcal_per_mol": 95.5}
{"bond": "C-H", "radicals_formed": "OC(c1ccc2nccc([C](F)F)c2c1)c1nnon1 + hydrogen atom ([H])", "enthalpy_of_homolysis_kcal_per_mol": 92.5}
{"bond": "C-C", "radicals_formed": "O[CH]c1nnon1 + FC(F)c1ccnc2cc[c]cc12", "enthalpy_of_homolysis_kcal_per_mol": 86.2}
{"bond": "C-H", "radicals_formed": "O[C](c1ccc2nccc(C(F)F)c2c1)c1nnon1 + hydrogen atom ([H])", "enthalpy_of_homolysis_kcal_per_mol": 74.2}
{"bond": "C-O", "radicals_formed": "hydroxyl radical ([OH]) + FC(F)c1ccnc2ccc([CH]c3nnon3)cc12", "enthalpy_of_homolysis_kcal_per_mol": 73.8}

### C#CC#CCC

{"bond": "C-C", "radicals_formed": "[C]#C + [C]#CCC", "enthalpy_of_homolysis_kcal_per_mol": 162.5}
{"bond": "C-H", "radicals_formed": "[C]#CC#CCC + hydrogen atom ([H])", "enthalpy_of_homolysis_kcal_per_mol": 130.6}
{"bond": "C-C", "radicals_formed": "[C]#CC#C + ethyl radical ([CH2]C)", "enthalpy_of_homolysis_kcal_per_mol": 124.6}
{"bond": "C-H", "radicals_formed": "C#CC#CC[CH2] + hydrogen atom ([H])", "enthalpy_of_homolysis_kcal_per_mol": 102.5}
{"bond": "C-H", "radicals_formed": "C#CC#C[CH]C + hydrogen atom ([H])", "enthalpy_of_homolysis_kcal_per_mol": 85.8}
{"bond": "C-C", "radicals_formed": "C#CC#C[CH2] + methyl radical ([CH3])", "enthalpy_of_homolysis_kcal_per_mol": 76.3}

### C=CCC(C)(OC)OC

{"bond": "C-H", "radicals_formed": "[CH]=CCC(C)(OC)OC + hydrogen atom ([H])", "enthalpy_of_homolysis_kcal_per_mol": 111.7}
{"bond": "C-H", "radicals_formed": "C=[C]CC(C)(OC)OC + hydrogen atom ([H])", "enthalpy_of_homolysis_kcal_per_mol": 107.8}
{"bond": "C-H", "radicals_formed": "[CH2]C(CC=C)(OC)OC + hydrogen atom ([H])", "enthalpy_of_homolysis_kcal_per_mol": 103.3}
{"bond": "C-C", "radicals_formed": "vinyl radical ([CH]=C) + [CH2]C(C)(OC)OC", "enthalpy_of_homolysis_kcal_per_mol": 101.9}
{"bond": "C-H", "radicals_formed": "[CH2]OC(C)(CC=C)OC + hydrogen atom ([H])", "enthalpy_of_homolysis_kcal_per_mol": 96.1}
{"bond": "C-O", "radicals_formed": "C=CC[C](C)OC + methoxy radical (C[O])", "enthalpy_of_homolysis_kcal_per_mol": 90.1}
{"bond": "C-C", "radicals_formed": "C=CC[C](OC)OC + methyl radical ([CH3])", "enthalpy_of_homolysis_kcal_per_mol": 88.4}
{"bond": "C-H", "radicals_formed": "C=C[CH]C(C)(OC)OC + hydrogen atom ([H])", "enthalpy_of_homolysis_kcal_per_mol": 86.3}
{"bond": "C-O", "radicals_formed": "C=CCC(C)([O])OC + methyl radical ([CH3])", "enthalpy_of_homolysis_kcal_per_mol": 83.1}
{"bond": "C-C", "radicals_formed": "allyl radical ([CH2]C=C) + CO[C](C)OC", "enthalpy_of_homolysis_kcal_per_mol": 73.2}

### FC(F)(F)c1ccc(C2CC2)[nH]1

{"bond": "C-C", "radicals_formed": "FC(F)(F)c1cc[c][nH]1 + [CH]1CC1", "enthalpy_of_homolysis_kcal_per_mol": 120.8}
{"bond": "C-H", "radicals_formed": "FC(F)(F)c1[c]cc(C2CC2)[nH]1 + hydrogen atom ([H])", "enthalpy_of_homolysis_kcal_per_mol": 120.3}
{"bond": "C-H", "radicals_formed": "FC(F)(F)c1c[c]c(C2CC2)[nH]1 + hydrogen atom ([H])", "enthalpy_of_homolysis_kcal_per_mol": 119.8}
{"bond": "C-F", "radicals_formed": "fluorine atom ([F]) + F[C](F)c1ccc(C2CC2)[nH]1", "enthalpy_of_homolysis_kcal_per_mol": 119.3}
{"bond": "C-C", "radicals_formed": "F[C](F)F + [c]1ccc(C2CC2)[nH]1", "enthalpy_of_homolysis_kcal_per_mol": 117.7}
{"bond": "C-H", "radicals_formed": "FC(F)(F)c1ccc(C2[CH]C2)[nH]1 + hydrogen atom ([H])", "enthalpy_of_homolysis_kcal_per_mol": 109.3}
{"bond": "C-H", "radicals_formed": "FC(F)(F)c1ccc([C]2CC2)[nH]1 + hydrogen atom ([H])", "enthalpy_of_homolysis_kcal_per_mol": 96.5}
{"bond": "N-H", "radicals_formed": "FC(F)(F)C1=CC=C(C2CC2)[N]1 + hydrogen atom ([H])", "enthalpy_of_homolysis_kcal_per_mol": 91.2}

### CNC(=O)C(N)[Si](C)(C)C

{"bond": "N-H", "radicals_formed": "C[N]C(=O)C(N)[Si](C)(C)C + hydrogen atom ([H])", "enthalpy_of_homolysis_kcal_per_mol": 108.1}
{"bond": "C-H", "radicals_formed": "[CH2][Si](C)(C)C(N)C(=O)NC + hydrogen atom ([H])", "enthalpy_of_homolysis_kcal_per_mol": 101.5}
{"bond": "C-N", "radicals_formed": "methyl radical ([CH3]) + C[Si](C)(C)C(N)C([NH])=O", "enthalpy_of_homolysis_kcal_per_mol": 97.3}
{"bond": "C-N", "radicals_formed": "C[NH] + C[Si](C)(C)C(N)[C]=O", "enthalpy_of_homolysis_kcal_per_mol": 97.3}
{"bond": "N-H", "radicals_formed": "CNC(=O)C([NH])[Si](C)(C)C + hydrogen atom ([H])", "enthalpy_of_homolysis_kcal_per_mol": 94.4}
{"bond": "C-Si", "radicals_formed": "CNC(=O)C(N)[Si](C)C + methyl radical ([CH3])", "enthalpy_of_homolysis_kcal_per_mol": 93.8}
{"bond": "C-H", "radicals_formed": "[CH2]NC(=O)C(N)[Si](C)(C)C + hydrogen atom ([H])", "enthalpy_of_homolysis_kcal_per_mol": 93.0}
{"bond": "C-H", "radicals_formed": "CNC(=O)[C](N)[Si](C)(C)C + hydrogen atom ([H])", "enthalpy_of_homolysis_kcal_per_mol": 82.9}
{"bond": "C-N", "radicals_formed": "CNC(=O)[CH][Si](C)(C)C + amino radical ([NH2])", "enthalpy_of_homolysis_kcal_per_mol": 80.9}
{"bond": "C-C", "radicals_formed": "CN[C]=O + C[Si](C)(C)[CH]N", "enthalpy_of_homolysis_kcal_per_mol": 79.9}
{"bond": "C-Si", "radicals_formed": "CNC(=O)[CH]N + C[Si](C)C", "enthalpy_of_homolysis_kcal_per_mol": 74.2}

### furfuryl alcohol (OCc1ccco1)

{"bond": "C-H", "radicals_formed": "OCc1[c]cco1 + hydrogen atom ([H])", "enthalpy_of_homolysis_kcal_per_mol": 120.1}
{"bond": "C-H", "radicals_formed": "OCc1c[c]co1 + hydrogen atom ([H])", "enthalpy_of_homolysis_kcal_per_mol": 119.9}
{"bond": "C-H", "radicals_formed": "OCc1cc[c]o1 + hydrogen atom ([H])", "enthalpy_of_homolysis_kcal_per_mol": 119.8}
{"bond": "C-C", "radicals_formed": "[CH2]O + [c]1ccco1", "enthalpy_of_homolysis_kcal_per_mol": 107.8}
{"bond": "O-H", "radicals_formed": "[O]Cc1ccco1 + hydrogen atom ([H])", "enthalpy_of_homolysis_kcal_per_mol": 106.1}
{"bond": "C-H", "radicals_formed": "O[CH]c1ccco1 + hydrogen atom ([H])", "enthalpy_of_homolysis_kcal_per_mol": 81.1}
{"bond": "C-O", "radicals_formed": "hydroxyl radical ([OH]) + [CH2]c1ccco1", "enthalpy_of_homolysis_kcal_per_mol": 77.7}

### O=C(C[SiH3])Cc1ccc([N+](=O)[O-])cc1

{"bond": "C-H", "radicals_formed": "O=C(C[SiH3])Cc1c[c]c([N+](=O)[O-])cc1 + hydrogen atom ([H])", "enthalpy_of_homolysis_kcal_per_mol": 115.6}
{"bond": "C-H", "radicals_formed": "O=C(C[SiH3])Cc1[c]cc([N+](=O)[O-])cc1 + hydrogen atom ([H])", "enthalpy_of_homolysis_kcal_per_mol": 113.6}
{"bond": "C-C", "radicals_formed": "[CH2]C(=O)C[SiH3] + O=[N+]([O-])c1cc[c]cc1", "enthalpy_of_homolysis_kcal_per_mol": 97.9}
{"bond": "C-H", "radicals_formed": "O=C([CH][SiH3])Cc1ccc([N+](=O)[O-])cc1 + hydrogen atom ([H])", "enthalpy_of_homolysis_kcal_per_mol": 94.8}
{"bond": "Si-H", "radicals_formed": "O=C(C[SiH2])Cc1ccc([N+](=O)[O-])cc1 + hydrogen atom ([H])", "enthalpy_of_homolysis_kcal_per_mol": 92.1}
{"bond": "C-H", "radicals_formed": "O=C([CH]c1ccc([N+](=O)[O-])cc1)C[SiH3] + hydrogen atom ([H])", "enthalpy_of_homolysis_kcal_per_mol": 84.4}
{"bond": "C-C", "radicals_formed": "O=[C]Cc1ccc([N+](=O)[O-])cc1 + [CH2][SiH3]", "enthalpy_of_homolysis_kcal_per_mol": 83.8}
{"bond": "C-Si", "radicals_formed": "[CH2]C(=O)Cc1ccc([N+](=O)[O-])cc1 + [SiH3]", "enthalpy_of_homolysis_kcal_per_mol": 82.5}
{"bond": "C-N", "radicals_formed": "O=C(C[SiH3])Cc1cc[c]cc1 + O=[N+][O-]", "enthalpy_of_homolysis_kcal_per_mol": 73.4}
{"bond": "C-C", "radicals_formed": "O=[C]C[SiH3] + [CH2]c1ccc([N+](=O)[O-])cc1", "enthalpy_of_homolysis_kcal_per_mol": 70.5}